# Calculated acidities (isolated molecules, 298.15 K, ±0.017 eV)

## BCC#N

{"ion_formed": "B[CH-]C#N", "atom": "C", "deprotonation_enthalpy_ev": 14.350}

## BCC(C)=O

{"ion_formed": "B[CH-]C(C)=O", "atom": "C", "deprotonation_enthalpy_ev": 14.767}

## BCC(N)=O

{"ion_formed": "B[CH-]C(N)=O", "atom": "C", "deprotonation_enthalpy_ev": 14.651}